Calculated positions (Å), relaxed molecules. Atoms in no particular order

atom x y z
C1 0.007 -0.952 -0.929
H2 2.473 1.133 3.208
C3 3.657 1.573 0.067
H4 4.559 1.847 -0.461
C5 0.083 0.561 -0.746
C6 1.323 0.930 0.020
H7 -4.339 -1.136 -1.741
N8 -5.794 -1.524 1.023
O9 -2.339 -1.068 0.654
C10 -4.044 -1.766 -0.902
H11 -4.037 -2.796 -1.258
H12 4.548 1.754 2.011
C13 -2.630 -1.387 -0.469
H14 0.083 1.044 -1.723
C15 2.499 1.278 -0.644
C16 1.330 0.878 1.414
H17 0.421 0.607 1.938
C18 -5.011 -1.629 0.181
H19 -0.803 0.896 -0.207
H20 0.013 -1.461 0.033
C21 3.651 1.520 1.456
H22 2.503 1.326 -1.726
C23 2.485 1.172 2.128
H24 0.842 -1.319 -1.524
S25 -1.481 -1.482 -1.807

Bonds of each atom but hydrogen, with their lengths:
C1: C5 1.526, H20 1.088, H24 1.089, S25 1.807
C3: H4 1.080, C15 1.391, C21 1.390
C5: C1 1.526, C6 1.504, H14 1.090, H19 1.090
C6: C5 1.504, C15 1.395, C16 1.395
N8: C18 1.155
O9: C13 1.203
C10: H7 1.090, H11 1.090, C13 1.527, C18 1.458
C13: O9 1.203, C10 1.527, S25 1.766
C15: C3 1.391, C6 1.395, H22 1.083
C16: C6 1.395, H17 1.084, C23 1.389
C18: N8 1.155, C10 1.458
C21: C3 1.390, H12 1.080, C23 1.390
C23: H2 1.081, C16 1.389, C21 1.390
S25: C1 1.807, C13 1.766

Double bond: O9=C13
Triple bond: N8#C18
Aromatic bonds: C3:C15, C3:C21, C6:C15, C6:C16, C16:C23, C21:C23

SMILES: N#CCC(=O)SCCc1ccccc1

Atoms in the order of the SMILES: N8, C18, C10, C13, O9, S25, C1, C5, C6, C15, C3, C21, C23, C16


atom x y z
H1 0.656 2.390 -3.078
H2 -2.269 -3.595 1.375
H3 1.563 -1.051 -0.192
O4 -0.267 -1.962 1.575
H5 2.105 1.437 1.500
C6 -0.544 0.441 1.024
C7 -0.828 -2.366 0.418
C8 0.307 2.562 -2.071
C9 -1.520 -3.683 0.592
C10 0.327 1.430 0.259
H11 -1.984 -3.972 -0.344
H12 -1.736 1.794 -2.530
O13 -0.758 -1.738 -0.607
H14 0.541 -0.459 2.605
C15 1.656 -0.549 0.769
C16 0.358 -0.684 1.551
O17 -1.728 0.519 1.226
H18 2.455 1.246 -0.216
C19 -1.121 2.207 -1.746
H20 0.120 0.393 -1.667
H21 -0.799 -4.437 0.903
H22 -1.647 2.833 -1.039
C23 1.758 0.972 0.573
H24 0.730 3.430 -1.585
H25 0.118 2.440 0.618
C26 -0.002 1.367 -1.214
H27 2.507 -0.965 1.303

Bonds of each atom but hydrogen, with their lengths:
O4: C7 1.348, C16 1.423
C6: C10 1.524, C16 1.535, O17 1.204
C7: O4 1.348, C9 1.498, O13 1.204
C8: H1 1.080, C19 1.507, H24 1.081, C26 1.503
C9: H2 1.087, C7 1.498, H11 1.084, H21 1.089
C10: C6 1.524, C23 1.535, H25 1.092, C26 1.511
O13: C7 1.204
C15: H3 1.088, C16 1.521, C23 1.537, H27 1.087
C16: O4 1.423, C6 1.535, H14 1.093, C15 1.521
O17: C6 1.204
C19: C8 1.507, H12 1.079, H22 1.081, C26 1.497
C23: H5 1.094, C10 1.535, C15 1.537, H18 1.088
C26: C8 1.503, C10 1.511, C19 1.497, H20 1.081

Double bonds: C6=O17, C7=O13

C10 [C@@H]: H25, C26, C6 clockwise seen from C23

SMILES: CC(=O)O[C@H]1CC[C@@H](C2CC2)C1=O

Atoms in the order of the SMILES: C9, C7, O13, O4, C16, C15, C23, C10, C26, C8, C19, C6, O17


atom x y z
C1 -0.609 1.637 -1.562
H2 1.331 -1.733 2.292
C3 1.390 -0.878 0.204
H4 2.343 -0.748 -0.302
H5 0.177 2.337 -1.262
C6 -1.520 -0.585 -1.054
H7 0.895 -1.776 -0.149
C8 0.042 0.005 1.655
C9 0.431 0.325 0.200
N10 -0.588 0.477 -0.839
H11 -0.818 -0.654 1.694
H12 -2.254 0.517 -2.405
H13 2.178 -0.184 2.135
C14 1.363 -0.794 1.749
O15 -2.407 -0.373 -2.006
H16 1.012 1.247 0.179
H17 -0.098 0.851 2.324
O18 -1.395 1.912 -2.453
O19 -1.474 -1.587 -0.399

Bonds of each atom but hydrogen, with their lengths:
C1: H5 1.094, N10 1.367, O18 1.220
C3: H4 1.087, H7 1.084, C9 1.538, C14 1.548
C6: N10 1.429, O15 1.318, O19 1.198
C8: C9 1.540, H11 1.084, C14 1.547, H17 1.088
C9: C3 1.538, C8 1.540, N10 1.463, H16 1.090
N10: C1 1.367, C6 1.429, C9 1.463
C14: H2 1.085, C3 1.548, C8 1.547, H13 1.089
O15: C6 1.318, H12 0.987
O18: C1 1.220
O19: C6 1.198

Double bonds: C1=O18, C6=O19

SMILES: O=CN(C(=O)O)C1CCC1

Atoms in the order of the SMILES: O18, C1, N10, C6, O19, O15, C9, C8, C14, C3


atom x y z
C1 -1.358 -0.941 1.362
O2 -1.017 -0.065 -3.443
H3 -1.163 -2.335 -1.754
H4 -0.825 -0.990 2.309
H5 -0.725 0.495 -4.165
C6 -0.914 -0.373 -0.942
H7 3.210 2.433 1.520
H8 0.409 1.847 -1.358
C9 1.059 1.891 1.096
C10 -1.122 -1.696 -0.882
H11 -0.305 -2.772 0.771
C12 -0.844 0.212 0.465
O13 0.078 1.613 -2.231
B14 -0.607 0.429 -2.241
H15 -2.051 -2.906 0.663
C16 0.533 0.674 0.793
H17 -2.411 -0.765 1.580
O18 1.523 -0.263 0.765
H19 -1.484 1.092 0.559
C20 -1.215 -2.221 0.522
C21 2.469 1.695 1.271
H22 3.569 -0.238 1.079
H23 0.504 2.808 1.202
C24 2.688 0.376 1.060

Bonds of each atom but hydrogen, with their lengths:
C1: H4 1.088, C12 1.549, H17 1.090, C20 1.538
O2: H5 0.959, B14 1.363
C6: C10 1.341, C12 1.525, B14 1.557
C9: C16 1.360, C21 1.434, H23 1.077
C10: H3 1.082, C6 1.341, C20 1.502
C12: C1 1.549, C6 1.525, C16 1.489, H19 1.092
O13: H8 0.963, B14 1.368
B14: O2 1.363, C6 1.557, O13 1.368
C16: C9 1.360, C12 1.489, O18 1.363
O18: C16 1.363, C24 1.361
C20: C1 1.538, C10 1.502, H11 1.093, H15 1.090
C21: H7 1.075, C9 1.434, C24 1.354
C24: O18 1.361, C21 1.354, H22 1.074

Double bond: C6=C10
Aromatic bonds: C9:C16, C9:C21, C16:O18, O18:C24, C21:C24

SMILES: OB(O)C1=CCC[C@H]1c1ccco1

Atoms in the order of the SMILES: O2, B14, O13, C6, C10, C20, C1, C12, C16, C9, C21, C24, O18


atom x y z
H1 -1.384 0.057 1.399
C2 -1.612 -0.279 -0.776
C3 0.478 -0.244 0.522
H4 -0.954 -0.443 -1.626
H5 -2.331 -1.094 -0.702
F6 -2.340 0.883 -1.006
S7 2.924 0.975 0.320
H8 2.258 -1.309 0.673
C9 1.779 -0.349 0.528
C10 -0.826 -0.135 0.488
H11 2.007 1.938 0.179

Bonds of each atom but hydrogen, with their lengths:
C2: H4 1.087, H5 1.089, F6 1.390, C10 1.495
C3: C9 1.305, C10 1.309
F6: C2 1.390
S7: C9 1.763, H11 1.337
C9: C3 1.305, S7 1.763, H8 1.083
C10: H1 1.085, C2 1.495, C3 1.309

Double bonds: C3=C9, C3=C10

SMILES: FCC=C=CS

Atoms in the order of the SMILES: F6, C2, C10, C3, C9, S7


atom x y z
C1 -1.093 0.506 -0.135
C2 -0.128 -1.268 1.381
O3 -0.264 -2.139 0.565
C4 0.619 -1.755 -2.560
C5 -0.759 0.357 -1.416
O6 1.097 0.726 -3.150
H7 -2.098 0.836 0.096
C8 -0.187 1.834 2.774
O9 1.751 -0.106 -0.903
H10 0.333 -2.369 -1.712
F11 1.008 1.451 3.233
C12 -0.249 0.222 1.066
F13 0.032 2.824 1.907
S14 0.835 -0.097 -2.009
H15 0.107 -1.476 2.436
F16 -0.894 2.299 3.783
H17 -1.465 0.578 -2.205
H18 -0.133 -1.769 -3.344
H19 1.586 -2.057 -2.960
H20 0.768 0.590 0.938
O21 -0.867 0.814 2.221

Bonds of each atom but hydrogen, with their lengths:
C1: C5 1.332, H7 1.083, C12 1.495
C2: O3 1.201, C12 1.528, H15 1.101
O3: C2 1.201
C4: H10 1.085, S14 1.760, H18 1.086, H19 1.089
C5: C1 1.332, S14 1.760, H17 1.082
O6: S14 1.431
C8: F11 1.336, F13 1.334, F16 1.317, O21 1.345
O9: S14 1.436
F11: C8 1.336
C12: C1 1.495, C2 1.528, H20 1.089, O21 1.438
F13: C8 1.334
S14: C4 1.760, C5 1.760, O6 1.431, O9 1.436
F16: C8 1.317
O21: C8 1.345, C12 1.438

Double bonds: C1=C5, C2=O3, O6=S14, O9=S14

C12 [C@H]: H20, C2, O21 anticlockwise seen from C1
C5=C1 Z: S14 and C12 on the same side

SMILES: CS(=O)(=O)/C=C\[C@H](C=O)OC(F)(F)F

Atoms in the order of the SMILES: C4, S14, O6, O9, C5, C1, C12, C2, O3, O21, C8, F11, F13, F16